Tautomers, computed (gas phase, 298.15 K, machine-learned potential, ±0.03 eV):

{"tautomer_a": "C=C(O)N=c1c(C)c(F)[nH]c(S)c1CC", "tautomer_b": "CCc1c(S)nc(F)c(C)c1NC(C)=O", "delta_h_a_to_b_ev": -1.882, "delta_g_a_to_b_ev": -1.902, "b_at_equilibrium": ">99"}
{"tautomer_a": "CCC1C(=S)N=C(F)C(C)=C1N=C(C)O", "tautomer_b": "CCc1c(S)nc(F)c(C)c1NC(C)=O", "delta_h_a_to_b_ev": -1.308, "delta_g_a_to_b_ev": -1.335, "b_at_equilibrium": ">99"}
{"tautomer_a": "CCC1C(=S)NC(F)=C(C)C1=NC(C)=O", "tautomer_b": "CCc1c(S)nc(F)c(C)c1NC(C)=O", "delta_h_a_to_b_ev": -1.096, "delta_g_a_to_b_ev": -1.104, "b_at_equilibrium": ">99"}
{"tautomer_a": "C=C(O)N=C1C(C)=C(F)NC(=S)C1CC", "tautomer_b": "CCc1c(S)nc(F)c(C)c1NC(C)=O", "delta_h_a_to_b_ev": -1.766, "delta_g_a_to_b_ev": -1.797, "b_at_equilibrium": ">99"}